**Calculated conformers (gas phase, atoms numbered as in the SMILES, hydrogens last, ±0.004 eV)**

O=C(/C=C/c1ccc(Cl)cc1)CC(F)(F)F

{"conformer": "1", "shape": "O1-C2-C3-C4 4°; C3-C4-C5-C6 -177°; O1-C2-C12-C13 -112°; C2-C12-C13-F14 174°", "relative_energy_ev": 0.000}
{"conformer": "2", "shape": "O1-C2-C3-C4 -180°; C3-C4-C5-C6 -176°; O1-C2-C12-C13 93°; C2-C12-C13-F14 -176°", "relative_energy_ev": 0.013}
{"conformer": "3", "shape": "O1-C2-C3-C4 1°; C3-C4-C5-C6 178°; O1-C2-C12-C13 -1°; C2-C12-C13-F14 -61°", "relative_energy_ev": 0.029}
{"conformer": "4", "shape": "O1-C2-C3-C4 -180°; C3-C4-C5-C6 -3°; O1-C2-C12-C13 -1°; C2-C12-C13-F14 -180°", "relative_energy_ev": 0.031}

O=C(/C=C\c1ccc(Cl)cc1)C[C@@H]1CO1

{"conformer": "1", "shape": "O1-C2-C3-C4 -136°; C3-C4-C5-C6 32°; O1-C2-C12-C13 30°; C2-C12-C13-C14 148°", "relative_energy_ev": 0.000}
{"conformer": "2", "shape": "O1-C2-C3-C4 126°; C3-C4-C5-C6 144°; O1-C2-C12-C13 -23°; C2-C12-C13-C14 -108°", "relative_energy_ev": 0.039}
{"conformer": "3", "shape": "O1-C2-C3-C4 126°; C3-C4-C5-C6 144°; O1-C2-C12-C13 -14°; C2-C12-C13-C14 -99°", "relative_energy_ev": 0.041}
{"conformer": "4", "shape": "O1-C2-C3-C4 -128°; C3-C4-C5-C6 -144°; O1-C2-C12-C13 25°; C2-C12-C13-C14 -91°", "relative_energy_ev": 0.060}
{"conformer": "5", "shape": "O1-C2-C3-C4 153°; C3-C4-C5-C6 121°; O1-C2-C12-C13 103°; C2-C12-C13-C14 147°", "relative_energy_ev": 0.074}